Bond dissociation enthalpies of CN(C)c1ccncc1[N+](=O)[O-] (calculated, gas phase, 298.15 K, machine-learned potential, ±0.5 kcal/mol)

| bond | radicals formed | bond dissociation enthalpy (kcal/mol) |
| --- | --- | --- |
| C-H | CN(C)c1[c]cncc1[N+](=O)[O-] + [H] | 112.7 |
| C-H | CN(C)c1ccn[c]c1[N+](=O)[O-] + [H] | 108.5 |
| C-H | CN(C)c1c[c]ncc1[N+](=O)[O-] + [H] | 108.1 |
| C-N | C[N]C + O=[N+]([O-])c1[c]ccnc1 | 96.1 |
| C-H | [CH2]N(C)c1ccncc1[N+](=O)[O-] + [H] | 91.3 |
| C-N | [CH3] + C[N]c1ccncc1[N+](=O)[O-] | 77.4 |
| C-N | CN(C)c1[c]cncc1 + O=[N+][O-] | 66.6 |